Calculated enthalpies of homolysis (isolated molecules, 298.15 K, ±0.5 kcal/mol)

CP(C)CP(=O)(O)O:

{"bond": "O-P", "radicals_formed": "CP(C)C[P](=O)O + hydroxyl radical ([OH])", "enthalpy_of_homolysis_kcal_per_mol": 120.1}
{"bond": "O-H", "radicals_formed": "CP(C)CP([O])(=O)O + hydrogen atom ([H])", "enthalpy_of_homolysis_kcal_per_mol": 115.6}
{"bond": "C-H", "radicals_formed": "[CH2]P(C)CP(=O)(O)O + hydrogen atom ([H])", "enthalpy_of_homolysis_kcal_per_mol": 97.8}
{"bond": "C-H", "radicals_formed": "CP(C)[CH]P(=O)(O)O + hydrogen atom ([H])", "enthalpy_of_homolysis_kcal_per_mol": 94.1}
{"bond": "C-P", "radicals_formed": "[CH2]P(C)C + O=[P](O)O", "enthalpy_of_homolysis_kcal_per_mol": 89.3}
{"bond": "C-P", "radicals_formed": "C[P]C + [CH2]P(=O)(O)O", "enthalpy_of_homolysis_kcal_per_mol": 75.7}
{"bond": "C-P", "radicals_formed": "methyl radical ([CH3]) + C[P]CP(=O)(O)O", "enthalpy_of_homolysis_kcal_per_mol": 74.3}

Cc1ccc(CP(=O)(O)O)cc1:

{"bond": "O-P", "radicals_formed": "Cc1ccc(C[P](=O)O)cc1 + hydroxyl radical ([OH])", "enthalpy_of_homolysis_kcal_per_mol": 121.2}
{"bond": "O-H", "radicals_formed": "Cc1ccc(CP([O])(=O)O)cc1 + hydrogen atom ([H])", "enthalpy_of_homolysis_kcal_per_mol": 115.1}
{"bond": "C-H", "radicals_formed": "Cc1c[c]c(CP(=O)(O)O)cc1 + hydrogen atom ([H])", "enthalpy_of_homolysis_kcal_per_mol": 112.7}
{"bond": "C-H", "radicals_formed": "Cc1[c]cc(CP(=O)(O)O)cc1 + hydrogen atom ([H])", "enthalpy_of_homolysis_kcal_per_mol": 112.6}
{"bond": "C-C", "radicals_formed": "Cc1cc[c]cc1 + [CH2]P(=O)(O)O", "enthalpy_of_homolysis_kcal_per_mol": 104.2}
{"bond": "C-C", "radicals_formed": "methyl radical ([CH3]) + O=P(O)(O)Cc1cc[c]cc1", "enthalpy_of_homolysis_kcal_per_mol": 103.4}
{"bond": "C-H", "radicals_formed": "[CH2]c1ccc(CP(=O)(O)O)cc1 + hydrogen atom ([H])", "enthalpy_of_homolysis_kcal_per_mol": 89.5}
{"bond": "C-H", "radicals_formed": "Cc1ccc([CH]P(=O)(O)O)cc1 + hydrogen atom ([H])", "enthalpy_of_homolysis_kcal_per_mol": 89.4}
{"bond": "C-P", "radicals_formed": "[CH2]c1ccc(C)cc1 + O=[P](O)O", "enthalpy_of_homolysis_kcal_per_mol": 80.7}

N#CCCP(=O)(O)O:

{"bond": "O-P", "radicals_formed": "N#CCC[P](=O)O + hydroxyl radical ([OH])", "enthalpy_of_homolysis_kcal_per_mol": 122.3}
{"bond": "C-C", "radicals_formed": "[C]#N + [CH2]CP(=O)(O)O", "enthalpy_of_homolysis_kcal_per_mol": 119.7}
{"bond": "O-H", "radicals_formed": "N#CCCP([O])(=O)O + hydrogen atom ([H])", "enthalpy_of_homolysis_kcal_per_mol": 115.9}
{"bond": "C-H", "radicals_formed": "N#CC[CH]P(=O)(O)O + hydrogen atom ([H])", "enthalpy_of_homolysis_kcal_per_mol": 101.4}
{"bond": "C-H", "radicals_formed": "N#C[CH]CP(=O)(O)O + hydrogen atom ([H])", "enthalpy_of_homolysis_kcal_per_mol": 93.4}
{"bond": "C-P", "radicals_formed": "[CH2]CC#N + O=[P](O)O", "enthalpy_of_homolysis_kcal_per_mol": 92.6}
{"bond": "C-C", "radicals_formed": "[CH2]C#N + [CH2]P(=O)(O)O", "enthalpy_of_homolysis_kcal_per_mol": 82.9}

N#CCP(=O)(O)O:

{"bond": "O-P", "radicals_formed": "N#CC[P](=O)O + hydroxyl radical ([OH])", "enthalpy_of_homolysis_kcal_per_mol": 121.9}
{"bond": "C-C", "radicals_formed": "[C]#N + [CH2]P(=O)(O)O", "enthalpy_of_homolysis_kcal_per_mol": 117.6}
{"bond": "O-H", "radicals_formed": "N#CCP([O])(=O)O + hydrogen atom ([H])", "enthalpy_of_homolysis_kcal_per_mol": 116.6}
{"bond": "C-H", "radicals_formed": "N#C[CH]P(=O)(O)O + hydrogen atom ([H])", "enthalpy_of_homolysis_kcal_per_mol": 95.1}
{"bond": "C-P", "radicals_formed": "[CH2]C#N + O=[P](O)O", "enthalpy_of_homolysis_kcal_per_mol": 82.1}

NC(=O)CP(=O)(O)O:

{"bond": "O-P", "radicals_formed": "NC(=O)C[P](=O)O + hydroxyl radical ([OH])", "enthalpy_of_homolysis_kcal_per_mol": 121.8}
{"bond": "N-H", "radicals_formed": "[NH]C(=O)CP(=O)(O)O + hydrogen atom ([H])", "enthalpy_of_homolysis_kcal_per_mol": 115.5}
{"bond": "O-H", "radicals_formed": "NC(=O)CP([O])(=O)O + hydrogen atom ([H])", "enthalpy_of_homolysis_kcal_per_mol": 115.1}
{"bond": "C-N", "radicals_formed": "amino radical ([NH2]) + O=[C]CP(=O)(O)O", "enthalpy_of_homolysis_kcal_per_mol": 103.5}
{"bond": "C-H", "radicals_formed": "NC(=O)[CH]P(=O)(O)O + hydrogen atom ([H])", "enthalpy_of_homolysis_kcal_per_mol": 97.8}
{"bond": "C-P", "radicals_formed": "[CH2]C(N)=O + O=[P](O)O", "enthalpy_of_homolysis_kcal_per_mol": 92.0}
{"bond": "C-C", "radicals_formed": "N[C]=O + [CH2]P(=O)(O)O", "enthalpy_of_homolysis_kcal_per_mol": 90.7}

NCCP(=O)(O)O:

{"bond": "O-P", "radicals_formed": "NCC[P](=O)O + hydroxyl radical ([OH])", "enthalpy_of_homolysis_kcal_per_mol": 124.7}
{"bond": "O-H", "radicals_formed": "NCCP([O])(=O)O + hydrogen atom ([H])", "enthalpy_of_homolysis_kcal_per_mol": 114.3}
{"bond": "N-H", "radicals_formed": "[NH]CCP(=O)(O)O + hydrogen atom ([H])", "enthalpy_of_homolysis_kcal_per_mol": 101.0}
{"bond": "C-H", "radicals_formed": "NC[CH]P(=O)(O)O + hydrogen atom ([H])", "enthalpy_of_homolysis_kcal_per_mol": 100.1}
{"bond": "C-P", "radicals_formed": "[CH2]CN + O=[P](O)O", "enthalpy_of_homolysis_kcal_per_mol": 97.0}
{"bond": "C-H", "radicals_formed": "N[CH]CP(=O)(O)O + hydrogen atom ([H])", "enthalpy_of_homolysis_kcal_per_mol": 94.0}
{"bond": "C-N", "radicals_formed": "amino radical ([NH2]) + [CH2]CP(=O)(O)O", "enthalpy_of_homolysis_kcal_per_mol": 89.7}
{"bond": "C-C", "radicals_formed": "[CH2]N + [CH2]P(=O)(O)O", "enthalpy_of_homolysis_kcal_per_mol": 87.3}